## Vibrations (computed, isolated molecules, harmonic)

### N[C@H]1CC[C@H]2CCCC[C@@H]2[C@H]1/C=N\c1cccc2ccccc12, C21H26N2

Vibrational wavenumbers, cm⁻¹: 13, 29, 50, 69, 86, 100, 131, 151, 174, 218, 227, 249, 255, 282, 305, 330, 339, 376, 390, 405, 415, 439, 454, 461, 470, 481, 497, 529, 535, 559, 566, 609, 631, 680, 703, 728, 748, 790, 797, 803, 816, 838, 843, 855, 869, 878, 882, 893, 898, 907, 929, 967, 972, 973, 983, 987, 998, 1007, 1033, 1046, 1054, 1064, 1071, 1080, 1087, 1096, 1098, 1117, 1146, 1160, 1161, 1172, 1175, 1181, 1183, 1228, 1230, 1239, 1247, 1257, 1267, 1287, 1294, 1301, 1307, 1322, 1332, 1363, 1366, 1372, 1379, 1384, 1386, 1391, 1396, 1401, 1404, 1410, 1413, 1417, 1433, 1471, 1483, 1488, 1490, 1492, 1493, 1496, 1506, 1549, 1624, 1634, 1660, 1669, 1702, 2965, 2986, 3001, 3008, 3011, 3017, 3021, 3022, 3032, 3034, 3056, 3060, 3063, 3072, 3077, 3080, 3084, 3174, 3177, 3186, 3186, 3200, 3201, 3211, 3493, 3575
Zero-point energy: 1130.8 kJ/mol
Entropy at 298.15 K (vibrations below 60 cm^-1 counted as 60): 588.0 J/(mol K)
Rotational constants (GHz): 0.387, 0.197, 0.156

### CC(C)c1ccnc(Cc2ccccc2)c1, C15H17N

Vibrational wavenumbers, cm⁻¹: 9, 30, 37, 49, 113, 147, 189, 234, 243, 267, 301, 318, 320, 336, 411, 449, 460, 478, 562, 582, 596, 629, 642, 713, 734, 757, 776, 841, 853, 861, 887, 901, 929, 935, 946, 954, 976, 988, 989, 1006, 1011, 1019, 1050, 1096, 1099, 1121, 1140, 1164, 1171, 1193, 1198, 1212, 1230, 1260, 1271, 1302, 1332, 1352, 1354, 1363, 1378, 1403, 1421, 1446, 1480, 1488, 1493, 1497, 1508, 1510, 1520, 1534, 1609, 1632, 1650, 1655, 3032, 3034, 3038, 3043, 3097, 3107, 3113, 3116, 3118, 3166, 3170, 3171, 3185, 3185, 3188, 3195, 3206
Zero-point energy: 740.4 kJ/mol
Entropy at 298.15 K (vibrations below 60 cm^-1 counted as 60): 503.7 J/(mol K)
Rotational constants (GHz): 0.776, 0.359, 0.286

### ClC/C=C/C1CCC1, C7H11Cl

Vibrational wavenumbers, cm⁻¹: 40, 85, 118, 129, 225, 288, 373, 438, 467, 640, 721, 783, 798, 839, 912, 925, 939, 952, 993, 996, 1042, 1077, 1127, 1160, 1205, 1214, 1248, 1257, 1258, 1266, 1281, 1285, 1312, 1329, 1397, 1482, 1491, 1492, 1517, 1717, 3055, 3056, 3063, 3070, 3089, 3117, 3119, 3122, 3136, 3148, 3164
Zero-point energy: 430.4 kJ/mol
Entropy at 298.15 K (vibrations below 60 cm^-1 counted as 60): 389.5 J/(mol K)
Rotational constants (GHz): 6.152, 0.551, 0.525

### C[S@](=O)[C@H]1C(=O)NC(=O)[C@H]1[N+](=O)[O-], C5H6N2O5S

Vibrational wavenumbers, cm⁻¹: 33, 45, 89, 130, 154, 161, 183, 228, 232, 274, 337, 359, 387, 455, 518, 564, 597, 636, 642, 694, 701, 747, 767, 825, 901, 926, 960, 981, 1005, 1078, 1130, 1166, 1193, 1225, 1303, 1322, 1338, 1357, 1381, 1392, 1458, 1473, 1625, 1813, 1865, 3046, 3120, 3137, 3153, 3167, 3621
Zero-point energy: 334.3 kJ/mol
Entropy at 298.15 K (vibrations below 60 cm^-1 counted as 60): 460.7 J/(mol K)
Rotational constants (GHz): 1.000, 0.728, 0.534

### C[S@](=O)[C@H]1C(=O)NC(=O)[C@@H]1[N+](=O)[O-], C5H6N2O5S

Vibrational wavenumbers, cm⁻¹: 31, 35, 52, 116, 137, 161, 182, 216, 222, 263, 354, 371, 391, 461, 526, 575, 612, 644, 656, 693, 715, 727, 805, 824, 903, 944, 960, 967, 989, 1084, 1115, 1149, 1205, 1224, 1286, 1319, 1343, 1355, 1386, 1396, 1453, 1465, 1626, 1812, 1861, 3050, 3126, 3142, 3153, 3176, 3622
Zero-point energy: 334.2 kJ/mol
Entropy at 298.15 K (vibrations below 60 cm^-1 counted as 60): 466.6 J/(mol K)
Rotational constants (GHz): 1.088, 0.569, 0.521

### CN[C@H]1CC[C@H]2CN(P(C)C)CS[C@H]21, C10H21N2PS

Vibrational wavenumbers, cm⁻¹: 44, 71, 73, 110, 128, 133, 179, 185, 210, 213, 224, 248, 252, 266, 295, 310, 385, 391, 429, 440, 526, 558, 590, 611, 685, 702, 709, 731, 739, 788, 826, 839, 853, 864, 896, 907, 933, 945, 963, 998, 1012, 1027, 1046, 1067, 1100, 1128, 1155, 1165, 1176, 1212, 1223, 1231, 1262, 1272, 1284, 1295, 1303, 1310, 1316, 1327, 1332, 1351, 1366, 1376, 1390, 1405, 1456, 1459, 1460, 1466, 1474, 1480, 1485, 1487, 1498, 1500, 1508, 1528, 2985, 2987, 3003, 3008, 3016, 3024, 3026, 3056, 3058, 3069, 3072, 3084, 3103, 3105, 3108, 3119, 3121, 3122, 3130, 3134, 3514
Zero-point energy: 807.6 kJ/mol
Entropy at 298.15 K (vibrations below 60 cm^-1 counted as 60): 522.1 J/(mol K)
Rotational constants (GHz): 1.137, 0.341, 0.322